# Electron affinities of radicals, calculated (gas phase, 298.15 K, ±2 kJ/mol)

radical	anion	electron affinity (kJ/mol)
CN(C)C1(O)CCC(N[NH])C1	CN(C)C1(O)CCC(N[NH-])C1	57
CC(=O)O[C](O)C(=O)OCCc1ccccc1	CC(=O)O[C-](O)C(=O)OCCc1ccccc1	144
[CH2]C(=O)NCC(=N)C(N)=O	[CH2-]C(=O)NCC(=N)C(N)=O	224
[CH2]C(=O)OC(O)C(=O)OCCc1ccccc1	[CH2-]C(=O)OC(O)C(=O)OCCc1ccccc1	228
[CH2]C(=O)Oc1cccc(C(=O)OCBr)c1	[CH2-]C(=O)Oc1cccc(C(=O)OCBr)c1	236
CN(C)C1([O])CCC(NN)C1	CN(C)C1([O-])CCC(NN)C1	244
O=S(=O)(NC[S])c1ccccc1	O=S(=O)(NC[S-])c1ccccc1	282
OCNC(=S)[N]F	OCNC(=S)[N-]F	319
O=S(=O)([N]CS)c1ccccc1	O=S(=O)([N-]CS)c1ccccc1	328
CC(=O)[N]CC(=N)C(N)=O	CC(=O)[N-]CC(=N)C(N)=O	337
OC[N]C(=S)NF	OC[N-]C(=S)NF	355
CC(=O)NCC(=N)C([NH])=O	CC(=O)NCC(=N)C([NH-])=O	364
O=C([N]C[N+](=O)[O-])c1cccc(Br)c1	O=C([N-]C[N+](=O)[O-])c1cccc(Br)c1	376